**Calculated tautomeric equilibria (isolated molecules, 298.15 K, ±0.5 kcal/mol)**

{"tautomer_a": "OCc1nc(S)cs1", "tautomer_b": "OCC1=NC(=S)CS1", "delta_h_a_to_b_kcal_per_mol": 7.4, "delta_g_a_to_b_kcal_per_mol": 8.1}
{"tautomer_a": "Oc1csc(-c2ccccc2)n1", "tautomer_b": "O=C1CSC(c2ccccc2)=N1", "delta_h_a_to_b_kcal_per_mol": -0.8, "delta_g_a_to_b_kcal_per_mol": -1.1}